Conformers, computed (isolated molecules, atoms numbered as in the SMILES, hydrogens last, ±0.4 kJ/mol):

CC(=O)NCC(=O)NCF:

{"conformer": "1", "shape": "C1-C2-N4-C5 179°; C2-N4-C5-C6 -83°; N4-C5-C6-O7 -111°; C5-C6-N8-C9 -170°; C6-N8-C9-F10 88°; hydrogen bond N8-H···O3 1.99 Å", "relative_energy_kj_per_mol": 0.00}
{"conformer": "2", "shape": "C1-C2-N4-C5 -178°; C2-N4-C5-C6 -83°; N4-C5-C6-O7 -116°; C5-C6-N8-C9 176°; C6-N8-C9-F10 -90°; hydrogen bond N8-H···O3 2.00 Å", "relative_energy_kj_per_mol": 2.38}
{"conformer": "3", "shape": "C1-C2-N4-C5 -180°; C2-N4-C5-C6 172°; N4-C5-C6-O7 0°; C5-C6-N8-C9 -13°; C6-N8-C9-F10 -77°", "relative_energy_kj_per_mol": 11.79}
{"conformer": "4", "shape": "C1-C2-N4-C5 177°; C2-N4-C5-C6 -116°; N4-C5-C6-O7 -113°; C5-C6-N8-C9 -9°; C6-N8-C9-F10 -86°", "relative_energy_kj_per_mol": 15.56}

CC(=O)NCC(=O)NCO:

{"conformer": "1", "shape": "C1-C2-N4-C5 -179°; C2-N4-C5-C6 -82°; N4-C5-C6-O7 -105°; C5-C6-N8-C9 -172°; C6-N8-C9-O10 61°; hydrogen bond N8-H···O3 2.02 Å; hydrogen bond O10-H···O7 2.28 Å", "relative_energy_kj_per_mol": 0.00}
{"conformer": "2", "shape": "C1-C2-N4-C5 178°; C2-N4-C5-C6 82°; N4-C5-C6-O7 123°; C5-C6-N8-C9 -177°; C6-N8-C9-O10 64°; hydrogen bond N8-H···O3 2.01 Å; hydrogen bond O10-H···O7 2.29 Å", "relative_energy_kj_per_mol": 1.23}
{"conformer": "3", "shape": "C1-C2-N4-C5 -176°; C2-N4-C5-C6 -82°; N4-C5-C6-O7 -124°; C5-C6-N8-C9 177°; C6-N8-C9-O10 -64°; hydrogen bond N8-H···O3 2.02 Å; hydrogen bond O10-H···O7 2.29 Å", "relative_energy_kj_per_mol": 1.28}
{"conformer": "4", "shape": "C1-C2-N4-C5 171°; C2-N4-C5-C6 -79°; N4-C5-C6-O7 -50°; C5-C6-N8-C9 -21°; C6-N8-C9-O10 -77°; hydrogen bond O10-H···O3 1.87 Å", "relative_energy_kj_per_mol": 6.30}

CC(=O)NCC(=O)NCOC(F)(F)F:

{"conformer": "1", "shape": "C1-C2-N4-C5 175°; C2-N4-C5-C6 -81°; N4-C5-C6-O7 -108°; C5-C6-N8-C9 -168°; C6-N8-C9-O10 101°; hydrogen bond N8-H···O3 1.98 Å", "relative_energy_kj_per_mol": 0.00}
{"conformer": "2", "shape": "C1-C2-N4-C5 180°; C2-N4-C5-C6 82°; N4-C5-C6-O7 110°; C5-C6-N8-C9 171°; C6-N8-C9-O10 -88°; hydrogen bond N8-H···O3 1.97 Å", "relative_energy_kj_per_mol": 2.79}
{"conformer": "3", "shape": "C1-C2-N4-C5 -178°; C2-N4-C5-C6 -83°; N4-C5-C6-O7 -113°; C5-C6-N8-C9 -172°; C6-N8-C9-O10 88°; hydrogen bond N8-H···O3 1.96 Å", "relative_energy_kj_per_mol": 2.83}
{"conformer": "4", "shape": "C1-C2-N4-C5 -177°; C2-N4-C5-C6 -83°; N4-C5-C6-O7 -117°; C5-C6-N8-C9 177°; C6-N8-C9-O10 -91°; hydrogen bond N8-H···O3 1.97 Å", "relative_energy_kj_per_mol": 5.47}
{"conformer": "5", "shape": "C1-C2-N4-C5 -178°; C2-N4-C5-C6 176°; N4-C5-C6-O7 0°; C5-C6-N8-C9 -13°; C6-N8-C9-O10 -78°", "relative_energy_kj_per_mol": 18.45}